Calculated reaction enthalpies from bond strengths (isolated molecules, 298.15 K, bond dissociation enthalpies in kcal/mol, machine-learned potential, ±0.5 kcal/mol)

C#Cc1cc(=O)[nH]c(=O)[nH]1 + F (hydrogen fluoride) → O=c1cc(F)[nH]c(=O)[nH]1 + C#C (acetylene): ΔH 15.1 kcal/mol
  broken: C-C in C#Cc1cc(=O)[nH]c(=O)[nH]1 138.7, F-H in F (hydrogen fluoride) 136.3
  formed: C-F in O=c1cc(F)[nH]c(=O)[nH]1 126.7, C-H in C#C (acetylene) 133.2

NCN1CCN(c2ccccc2)CC1 + OO (hydrogen peroxide) → NO (hydroxylamine) + OCN1CCN(c2ccccc2)CC1: ΔH -23.3 kcal/mol
  broken: N-C in NCN1CCN(c2ccccc2)CC1 80.9, O-O in OO (hydrogen peroxide) 50.1
  formed: N-O in NO (hydroxylamine) 63.6, C-O in OCN1CCN(c2ccccc2)CC1 90.7

NC(CC=O)C[N+](=O)[O-] + S (hydrogen sulfide) → O=CS + CC(N)C[N+](=O)[O-]: ΔH -0.4 kcal/mol
  broken: C-C in NC(CC=O)C[N+](=O)[O-] 85.2, S-H in S (hydrogen sulfide) 90.9
  formed: C-S in O=CS 73.9, C-H in CC(N)C[N+](=O)[O-] 102.6